**Calculated reaction thermochemistry (isolated molecules, 298.15 K, ±0.5 kcal/mol)**

reaction: heat of reaction (kcal/mol), Gibbs energy of reaction (kcal/mol)
OC1C=CC=C1 + BrBr (bromine) → OC1C=CC(Br)C1Br: -29.5, -18.1
OC1C=CC=C1 + O (water) → OC1C=CC(O)C1: -9.2, 1.8
OC1C=CC=C1 + ClCl (chlorine) → OC1(Cl)C=CC=C1 + Cl (hydrogen chloride): -31.1, -30.5
OC1C=CC=C1 → O=C1C=CC=C1 + [H][H] (hydrogen): 14.9, 6.7
OCCC1C=CC=C1 + BrBr (bromine) → OCCC1C=CC(Br)C1Br: -25.7, -14.0
OCCC1C=CC=C1 + Cl (hydrogen chloride) → OCCC1C=CC(Cl)C1: -11.0, -0.6
OCCC1C=CC=C1 + Cl (hydrogen chloride) → OCCC1C=CCC1Cl: -11.9, -1.1
OCCC1C=CC=C1 + C (methane) → CCC1C=CC=C1 + CO (methanol): 6.4, 4.1